Computed tautomeric equilibria (isolated molecules, 298.15 K, machine-learned potential, ±0.5 kcal/mol)

tautomer A	tautomer B	ΔH (A to B) (kcal/mol)	ΔG (A to B) (kcal/mol)
OC1=CC(Br)CN1Br	O=C1CC(Br)CN1Br	-19.1	-19.2
CC(C=CO)C1CC1	CC(CC=O)C1CC1	-9.0	-9.4
C=C(O)CC=CCOC	COCC=CCC(C)=O	-11.5	-12.2
COCC=CC=C(C)O	COCC=CCC(C)=O	-6.2	-7.0
COCCC=CC(C)=O	COCC=CCC(C)=O	3.1	2.7
C=C(O)C=CCCOC	COCC=CCC(C)=O	-7.4	-9.1
CC1C=C(O)N(C(N)=O)CC1	CC1CCN(C(N)=O)C(=O)C1	-21.3	-21.8
CC1CCN(C(=N)O)C(=O)C1	CC1CCN(C(N)=O)C(=O)C1	-13.3	-13.9
CC1C=C(O)N(C(=N)O)CC1	CC1CCN(C(N)=O)C(=O)C1	-37.4	-37.7
CC(C)N1CC(N(C)C)C=C1O	CC(C)N1CC(N(C)C)CC1=O	-28.0	-28.2
O=C(CC=CC1CC1)Cc1ccccc1	O=C(C=CCC1CC1)Cc1ccccc1	-0.1	0.0
OC(C=CCC1CC1)=Cc1ccccc1	O=C(C=CCC1CC1)Cc1ccccc1	-5.9	-6.2
OC(=CC=CC1CC1)Cc1ccccc1	O=C(C=CCC1CC1)Cc1ccccc1	-7.3	-7.3
OC(=Cc1ccccc1)CC=CC1CC1	O=C(C=CCC1CC1)Cc1ccccc1	-8.9	-9.1